# Geometry and vibrations, calculated (isolated molecules, Å, at the energy minimum)

## CC(=O)NCCOc1ccc(S(N)(=O)=O)s1, C8H12N2O4S2

28
CC(=O)NCCOc1ccc(S(N)(=O)=O)s1
H 0.559 -2.325 -1.361
N -1.577 -2.604 1.269
O -3.267 -2.577 -0.224
H 1.302 4.994 -0.578
C -0.108 -1.941 -0.586
C -2.860 -2.337 0.900
C 1.089 0.054 -0.346
C -3.738 -1.733 1.965
H 0.214 -3.531 0.810
H -1.103 -3.800 -0.344
S 3.112 3.681 -0.564
C -0.618 -3.061 0.290
H 1.723 2.218 -2.800
H -4.679 -2.276 1.987
H -0.943 -1.414 -1.050
C 0.987 0.465 -1.649
S 2.012 1.137 0.634
H 0.473 -0.082 -2.421
C 2.244 2.181 -0.721
O 0.617 -1.044 0.261
C 1.658 1.701 -1.855
O 3.420 4.110 -1.885
N 2.075 4.793 0.040
H -3.283 -1.753 2.953
H 1.792 4.599 0.990
H -1.241 -2.247 2.144
O 4.097 3.493 0.447
H -3.954 -0.702 1.692

Harmonic vibrations (cm^-1): 18, 24, 42, 50, 55, 61, 94, 106, 168, 170, 206, 227, 272, 298, 337, 356, 378, 416, 426, 437, 468, 491, 508, 552, 576, 582, 607, 615, 660, 678, 744, 770, 790, 852, 874, 901, 924, 969, 1012, 1026, 1061, 1078, 1092, 1114, 1134, 1158, 1204, 1241, 1254, 1261, 1284, 1328, 1368, 1400, 1409, 1426, 1430, 1468, 1480, 1495, 1503, 1522, 1553, 1585, 1594, 1747, 3036, 3059, 3077, 3098, 3137, 3140, 3156, 3227, 3244, 3537, 3656, 3663
Zero-point energy: 132.9 kcal/mol
Entropy at 298.15 K (vibrations below 60 cm^-1 counted as 60): 566.3 J/(mol K)
Rotational constants (GHz): 1.155, 0.155, 0.152

## CC(=O)NCCOc1ccc2c(C)cccc2c1NN, C15H19N3O2

39
CC(=O)NCCOc1ccc2c(C)cccc2c1NN
C -3.151 -1.171 -0.135
C 3.505 0.963 -0.768
C -2.308 1.027 -0.783
H -2.840 -0.116 1.698
C 1.256 0.180 0.705
H 4.369 1.286 -1.334
C 3.420 -1.068 -2.217
H -1.700 2.578 -2.095
H 2.656 -1.257 -2.971
C 2.892 -0.221 -1.095
C 1.941 1.379 1.025
C -1.233 1.790 -1.510
N -2.288 -0.320 -0.933
H -3.072 -2.187 -0.518
H 3.767 -2.037 -1.854
H 1.516 -2.540 -1.366
N -0.412 0.561 2.480
C -2.859 -1.152 1.358
H -3.659 -1.672 1.882
N -0.837 1.869 2.081
H -0.589 2.251 -0.762
C 1.122 -1.887 -0.602
C -0.514 -1.425 1.107
H 4.258 -0.572 -2.702
H -1.468 -0.731 -1.345
C 0.090 -0.224 1.425
H 1.577 1.988 1.836
H -0.461 -3.224 -0.053
C 3.040 1.757 0.302
H 3.561 2.672 0.550
O -1.665 -1.842 1.747
H -1.138 0.048 2.962
O -3.144 1.584 -0.080
H -0.629 1.158 -2.158
C 1.752 -0.642 -0.344
C 0.027 -2.275 0.125
H -1.782 1.854 1.706
H -4.179 -0.833 -0.268
H -0.822 2.452 2.905

Harmonic vibrations (cm^-1): 37, 43, 66, 87, 96, 108, 114, 137, 172, 186, 198, 216, 249, 258, 261, 280, 318, 332, 352, 383, 408, 432, 456, 476, 488, 504, 525, 541, 562, 576, 612, 618, 647, 668, 705, 716, 770, 808, 820, 828, 845, 855, 886, 906, 913, 959, 965, 974, 989, 1015, 1022, 1036, 1062, 1065, 1081, 1103, 1115, 1127, 1142, 1161, 1188, 1230, 1236, 1266, 1279, 1282, 1304, 1328, 1340, 1361, 1394, 1400, 1408, 1411, 1417, 1432, 1441, 1467, 1477, 1493, 1494, 1494, 1501, 1508, 1515, 1552, 1558, 1626, 1642, 1666, 1689, 1723, 3033, 3051, 3064, 3066, 3094, 3118, 3125, 3127, 3134, 3148, 3173, 3188, 3194, 3209, 3243, 3433, 3530, 3578, 3627
Zero-point energy: 205.2 kcal/mol
Entropy at 298.15 K (vibrations below 60 cm^-1 counted as 60): 578.6 J/(mol K)
Rotational constants (GHz): 0.544, 0.281, 0.263

## CC(=O)NCCOc1ccnc2ncnnc12, C10H11N5O2

28
CC(=O)NCCOc1ccnc2ncnnc12
C -0.664 -0.768 -1.188
C 1.853 3.124 0.086
H -1.069 -1.092 -2.144
C -1.053 -3.049 0.915
C 2.100 1.242 1.306
H 2.572 0.735 2.140
H 0.958 -0.517 0.801
N 2.183 4.414 -0.139
C 1.173 0.507 0.528
N -1.945 -2.327 0.189
C 1.569 4.977 -1.151
H -2.387 -4.762 0.775
H -2.777 -2.769 -0.150
O -0.028 -2.546 1.347
O -0.322 0.601 -1.375
C 0.909 2.507 -0.763
C -1.705 -0.926 -0.088
C 0.564 1.139 -0.529
N 0.323 3.173 -1.786
N 0.651 4.417 -1.985
H -0.654 -5.111 0.634
C -1.397 -4.498 1.139
H -1.334 -4.709 2.204
H 0.221 -1.360 -0.959
N 2.453 2.494 1.125
H 1.801 6.009 -1.372
H -2.640 -0.459 -0.387
H -1.355 -0.444 0.824

Harmonic vibrations (cm^-1): 34, 48, 54, 65, 88, 109, 124, 188, 213, 233, 284, 313, 332, 397, 399, 417, 468, 481, 508, 534, 568, 625, 627, 637, 680, 706, 735, 787, 851, 852, 897, 908, 926, 976, 1008, 1011, 1021, 1048, 1062, 1074, 1120, 1126, 1142, 1173, 1184, 1268, 1291, 1297, 1319, 1335, 1348, 1375, 1382, 1409, 1420, 1436, 1480, 1487, 1490, 1495, 1511, 1525, 1552, 1560, 1604, 1644, 1737, 3060, 3070, 3081, 3124, 3144, 3145, 3153, 3168, 3195, 3203, 3674
Zero-point energy: 135.8 kcal/mol
Entropy at 298.15 K (vibrations below 60 cm^-1 counted as 60): 516.5 J/(mol K)
Rotational constants (GHz): 1.327, 0.226, 0.198